Computed proton affinities of COc1nc(C(F)(F)F)co1 (isolated molecules, 298.15 K, ±2 kJ/mol)

ion formed	atom	proton affinity (kJ/mol)
COc1[nH+]c(C(F)(F)F)co1	N	863
C[OH+]c1nc(C(F)(F)F)co1	O	671